**Vibrations (computed, isolated molecules, harmonic)**

CC(C)(C)c1nncc(NC(=O)c2ccccc2)c1N, C15H18N4O

Harmonic vibrations (cm^-1): 28, 39, 42, 81, 90, 129, 140, 159, 186, 189, 226, 246, 277, 292, 298, 318, 347, 356, 358, 404, 410, 412, 424, 477, 500, 533, 542, 556, 587, 608, 623, 625, 660, 700, 707, 714, 728, 802, 809, 824, 864, 896, 902, 927, 945, 947, 954, 965, 974, 997, 1015, 1018, 1045, 1048, 1054, 1079, 1103, 1133, 1176, 1177, 1201, 1231, 1242, 1252, 1274, 1302, 1320, 1321, 1334, 1354, 1387, 1408, 1410, 1438, 1468, 1480, 1482, 1486, 1498, 1507, 1508, 1526, 1529, 1554, 1595, 1628, 1633, 1652, 1680, 1730, 3037, 3038, 3042, 3109, 3112, 3120, 3122, 3131, 3144, 3160, 3178, 3189, 3200, 3209, 3216, 3476, 3619, 3686
Zero-point energy: 825 kJ/mol
Entropy at 298.15 K (vibrations below 60 cm^-1 counted as 60): 570.4 J/(mol K)
Rotational constants (GHz): 0.960, 0.151, 0.141

CC(=O)Oc1cncc(Br)c1, C7H6BrNO2

Harmonic vibrations (cm^-1): 27, 58, 87, 109, 168, 198, 262, 298, 346, 427, 456, 538, 545, 596, 653, 702, 729, 847, 903, 922, 943, 963, 1029, 1038, 1071, 1106, 1179, 1236, 1245, 1252, 1331, 1410, 1456, 1470, 1480, 1487, 1611, 1624, 1832, 3068, 3144, 3186, 3196, 3199, 3220
Zero-point energy: 315 kJ/mol
Entropy at 298.15 K (vibrations below 60 cm^-1 counted as 60): 434.7 J/(mol K)
Rotational constants (GHz): 1.989, 0.348, 0.311

C[C@]12[C@H](/C=C/C(=O)O)NC[C@@H]1[C@H](N(N)C(N)=O)[C@@H]2[N+](=O)[O-], C11H17N5O5

Harmonic vibrations (cm^-1): 33, 41, 47, 54, 81, 86, 120, 147, 155, 168, 177, 196, 201, 218, 239, 252, 273, 288, 300, 317, 342, 366, 408, 465, 505, 516, 524, 536, 545, 578, 592, 608, 624, 657, 663, 678, 718, 749, 762, 783, 801, 806, 832, 865, 888, 899, 927, 936, 984, 986, 1006, 1011, 1021, 1054, 1061, 1111, 1116, 1132, 1136, 1150, 1167, 1198, 1207, 1227, 1245, 1262, 1276, 1294, 1308, 1322, 1334, 1338, 1362, 1366, 1378, 1395, 1398, 1414, 1419, 1426, 1431, 1459, 1498, 1509, 1540, 1596, 1647, 1698, 1712, 1768, 1799, 2968, 2989, 3065, 3082, 3090, 3100, 3139, 3146, 3158, 3170, 3223, 3449, 3524, 3540, 3571, 3675, 3783
Zero-point energy: 804 kJ/mol
Entropy at 298.15 K (vibrations below 60 cm^-1 counted as 60): 607.7 J/(mol K)
Rotational constants (GHz): 0.638, 0.165, 0.146

C[C@]12[C@H](/C=C\C(=O)O)NC[C@@H]1[C@H](N(N)C(N)=O)[C@@H]2[N+](=O)[O-], C11H17N5O5

Harmonic vibrations (cm^-1): 26, 47, 61, 69, 86, 95, 116, 134, 163, 170, 193, 198, 209, 232, 237, 281, 293, 301, 323, 338, 367, 384, 391, 412, 502, 508, 536, 537, 558, 564, 604, 620, 628, 657, 665, 699, 714, 758, 762, 785, 798, 822, 836, 848, 866, 891, 928, 935, 984, 988, 1012, 1016, 1025, 1055, 1064, 1108, 1116, 1122, 1132, 1151, 1166, 1177, 1203, 1226, 1229, 1244, 1275, 1293, 1305, 1326, 1331, 1339, 1363, 1374, 1375, 1398, 1414, 1418, 1424, 1429, 1455, 1462, 1500, 1512, 1541, 1595, 1650, 1685, 1712, 1764, 1780, 2991, 3051, 3064, 3080, 3093, 3120, 3138, 3145, 3157, 3172, 3211, 3448, 3522, 3532, 3562, 3675, 3775
Zero-point energy: 805 kJ/mol
Entropy at 298.15 K (vibrations below 60 cm^-1 counted as 60): 599.8 J/(mol K)
Rotational constants (GHz): 0.563, 0.227, 0.181

C[C@]12[C@@H](/C=C/C(=O)O)NC[C@@H]1[C@@H](N(N)C(N)=O)[C@H]2[N+](=O)[O-], C11H17N5O5

Harmonic vibrations (cm^-1): 24, 32, 38, 58, 67, 89, 101, 129, 149, 160, 185, 199, 215, 236, 240, 257, 273, 294, 312, 342, 361, 374, 392, 433, 463, 473, 511, 532, 562, 567, 582, 606, 608, 623, 657, 676, 730, 734, 776, 781, 800, 819, 835, 888, 905, 910, 921, 940, 955, 976, 978, 1013, 1027, 1037, 1051, 1100, 1110, 1123, 1138, 1153, 1164, 1180, 1198, 1214, 1227, 1257, 1270, 1274, 1312, 1318, 1321, 1326, 1336, 1357, 1373, 1392, 1397, 1410, 1425, 1435, 1458, 1472, 1502, 1507, 1536, 1592, 1603, 1684, 1712, 1750, 1804, 3034, 3038, 3043, 3046, 3097, 3114, 3120, 3136, 3157, 3164, 3216, 3484, 3580, 3581, 3607, 3744, 3774
Zero-point energy: 803 kJ/mol
Entropy at 298.15 K (vibrations below 60 cm^-1 counted as 60): 609.7 J/(mol K)
Rotational constants (GHz): 0.452, 0.231, 0.201

C#C[C@H](O)/C=C/C(=O)S(C)(=O)=O, C7H8O4S

Harmonic vibrations (cm^-1): 25, 45, 64, 104, 148, 162, 194, 198, 210, 230, 241, 264, 330, 334, 409, 435, 518, 526, 565, 601, 653, 663, 689, 720, 797, 847, 932, 971, 974, 999, 1020, 1134, 1159, 1213, 1242, 1289, 1335, 1351, 1359, 1364, 1407, 1451, 1458, 1693, 1748, 2176, 2996, 3070, 3175, 3195, 3196, 3209, 3460, 3850
Zero-point energy: 373 kJ/mol
Entropy at 298.15 K (vibrations below 60 cm^-1 counted as 60): 483.8 J/(mol K)
Rotational constants (GHz): 1.586, 0.439, 0.389